Calculated effects of one substituent (isolated molecules, 298.15 K, machine-learned potential, ±3 kJ/mol)

**Bond dissociation enthalpy**

substituent: molecule, product, bond dissociation enthalpy (kJ/mol)
tert-butyl: CC(C)(C)CN(C=O)CCCl, CC(C)(C)C[N]C=O + [CH2]CCl, 387.1
mercapto: O=CN(CS)CCCl, O=C[N]CS + [CH2]CCl, 388.1
H: CN(C=O)CCCl, C[N]C=O + [CH2]CCl, 390.1
amino: NCN(C=O)CCCl, NC[N]C=O + [CH2]CCl, 390.1
formyl: O=CCN(C=O)CCCl, O=CC[N]C=O + [CH2]CCl, 391.2
4-fluorophenyl: O=CN(CCCl)Cc1ccc(F)cc1, O=C[N]Cc1ccc(F)cc1 + [CH2]CCl, 394.7
dimethylamino: CN(C)CN(C=O)CCCl, CN(C)C[N]C=O + [CH2]CCl, 395.1
acetoxy: CC(=O)OCN(C=O)CCCl, CC(=O)OC[N]C=O + [CH2]CCl, 400.8

**Hydrolysis of the C(=O)-N bond with O**

substituent: molecule, product, reaction enthalpy (kJ/mol)
tert-butyl: COCNC(=O)CC(C)(C)C, CC(C)(C)CC(=O)O + COCN, 17.1
carboxy: COCNC(=O)CC(=O)O, COCN + O=C(O)CC(=O)O, 29.1
nitrosooxy: COCNC(=O)CON=O, COCN + O=NOCC(=O)O, 29.6
ethynyl: C#CCC(=O)NCOC, C#CCC(=O)O + COCN, 31.3
nitro: COCNC(=O)C[N+](=O)[O-], COCN + O=C(O)C[N+](=O)[O-], 31.7
cyano: COCNC(=O)CC#N, COCN + N#CCC(=O)O, 32.0
methoxy: COCNC(=O)COC, COCC(=O)O + COCN, 32.2
bromo: COCNC(=O)CBr, COCN + O=C(O)CBr, 33.1

**Hydrolysis of the C(=O)-O bond with O**

chloro: O=C(NCO)OCCl, O=C(O)NCO + OCCl, -6.1
fluoro: O=C(NCO)OCF, O=C(O)NCO + OCF, -0.8
nitro: O=C(NCO)OC[N+](=O)[O-], O=C(O)NCO + O=[N+]([O-])CO, -0.4
carboxy: O=C(O)COC(=O)NCO, O=C(O)CO + O=C(O)NCO, 3.8
trifluoromethyl: O=C(NCO)OCC(F)(F)F, O=C(O)NCO + OCC(F)(F)F, 5.2
acetamido: CC(=O)NCOC(=O)NCO, CC(=O)NCO + O=C(O)NCO, 11.0
vinyl: C=CCOC(=O)NCO, C=CCO + O=C(O)NCO, 14.5
benzyl: O=C(NCO)OCCc1ccccc1, O=C(O)NCO + OCCc1ccccc1, 16.7